**Reaction thermochemistry, calculated (isolated molecules, 298.15 K, ±3 kJ/mol)**

reaction: type | ΔH (kJ/mol)
- CC + NCC1CN(C=O)CCO1 = CC(=O)N1CCOC(CN)C1 + C: reverse of the exchange of groups with methane | -28
- CC(=O)N1CCOC(CN)C1Cl + Cl = CC(=O)N1CCOC(CN)C1 + ClCl: reverse of the chlorination of a saturated carbon | 132
- CC(=O)N1CCOC(C)C1 + CN = CC(=O)N1CCOC(CN)C1 + C: reverse of the exchange of groups with methane | -19
- CC(=O)N1CC(CN)OCC1Cl + Cl = CC(=O)N1CCOC(CN)C1 + ClCl: reverse of the chlorination of a saturated carbon | 135
- CC + O=CN1CCOC(CO)C1 = CC(=O)N1CCOC(CO)C1 + C: reverse of the exchange of groups with methane | -28
- CC(=O)N1CCOC(C=O)C1 + [H][H] = CC(=O)N1CCOC(CO)C1: reverse of the loss of hydrogen from the alcohol | -86
- CC(=O)N1CCOC(C(O)Cl)C1 + Cl = CC(=O)N1CCOC(CO)C1 + ClCl: reverse of the chlorination of a saturated carbon | 135
- C=C1CN(C(C)=O)CCO1 + O = CC(=O)N1CCOC(CO)C1: reverse of the loss of water | -39
- CC(=O)N1CC(CO)OCC1Cl + Cl = CC(=O)N1CCOC(CO)C1 + ClCl: reverse of the chlorination of a saturated carbon | 134
- CC(=O)N1CCOC(Cc2cccc(Cl)c2)C1 + Cl = CC(=O)N1CCOC(Cc2ccccc2)C1 + ClCl: reverse of the chlorination of the aromatic ring | 121
- CC + O=CN1CCOC(Cc2ccccc2)C1 = CC(=O)N1CCOC(Cc2ccccc2)C1 + C: reverse of the exchange of groups with methane | -29
- O=C(CCl)N1CCOC(Cc2ccccc2)C1 + Cl = CC(=O)N1CCOC(Cc2ccccc2)C1 + ClCl: reverse of the chlorination of a saturated carbon | 104
- CC(=O)N1CCOC(Cc2ccccc2[N+](=O)[O-])C1 + O = CC(=O)N1CCOC(Cc2ccccc2)C1 + O[N+](=O)[O-]: reverse of the nitration of the aromatic ring with nitric acid | 116
- CC(=O)N1CCOC(Cc2ccc([N+](=O)[O-])cc2)C1 + O = CC(=O)N1CCOC(Cc2ccccc2)C1 + O[N+](=O)[O-]: reverse of the nitration of the aromatic ring with nitric acid | 126
- CC(=O)N1CC(Cc2ccccc2)OCC1Cl + Cl = CC(=O)N1CCOC(Cc2ccccc2)C1 + ClCl: reverse of the chlorination of a saturated carbon | 132
- CC(=O)N1CCOC(Cc2ccccc2Cl)C1 + Cl = CC(=O)N1CCOC(Cc2ccccc2)C1 + ClCl: reverse of the chlorination of the aromatic ring | 124
- CC + O=CN1CCOC(F)C1 = CC(=O)N1CCOC(F)C1 + C: reverse of the exchange of groups with methane | -30
- CC(=O)N1CCOC(F)C1Cl + Cl = CC(=O)N1CCOC(F)C1 + ClCl: reverse of the chlorination of a saturated carbon | 130
- CC(=O)N1CCOC(F)(Cl)C1 + Cl = CC(=O)N1CCOC(F)C1 + ClCl: reverse of the chlorination of a saturated carbon | 132